Relaxed molecules, calculated positions (Å). Atoms in no particular order

| atom | x (Å) | y (Å) | z (Å) |
| --- | --- | --- | --- |
| H1 | 2.445 | 2.114 | -0.374 |
| C2 | -0.208 | -2.094 | 0.766 |
| H3 | 2.252 | 0.646 | 0.594 |
| C4 | 2.445 | 0.325 | -1.451 |
| C5 | 0.452 | 1.322 | -0.379 |
| H6 | 0.144 | 1.816 | 0.548 |
| H7 | -2.342 | 1.041 | -0.394 |
| C8 | -1.139 | -1.700 | 2.849 |
| C9 | 1.963 | 1.138 | -0.334 |
| N10 | 2.780 | -0.348 | -2.328 |
| C11 | -0.003 | 2.223 | -1.516 |
| H12 | -2.203 | 0.025 | -1.847 |
| H13 | 0.075 | -0.541 | -1.364 |
| C14 | -0.398 | 0.070 | -0.591 |
| H15 | -0.295 | -3.623 | 2.367 |
| O16 | -1.221 | 1.821 | -1.943 |
| C17 | -0.596 | -0.791 | 0.610 |
| S18 | -1.348 | -0.201 | 2.046 |
| C19 | -1.668 | 0.690 | -1.177 |
| O20 | 0.583 | 3.154 | -1.983 |
| C21 | -0.520 | -2.617 | 2.052 |
| H22 | 0.289 | -2.650 | -0.014 |
| H23 | -1.487 | -1.821 | 3.861 |

Bonds of each atom but hydrogen, with their lengths:
C2: C17 1.368, C21 1.423, H22 1.079
C4: C9 1.463, N10 1.155
C5: H6 1.095, C9 1.523, C11 1.520, C14 1.528
C8: S18 1.713, C21 1.364, H23 1.077
C9: H1 1.089, H3 1.089, C4 1.463, C5 1.523
N10: C4 1.155
C11: C5 1.520, O16 1.352, O20 1.195
C14: C5 1.528, H13 1.093, C17 1.491, C19 1.530
O16: C11 1.352, C19 1.437
C17: C2 1.368, C14 1.491, S18 1.725
S18: C8 1.713, C17 1.725
C19: H7 1.091, H12 1.085, C14 1.530, O16 1.437
O20: C11 1.195
C21: C2 1.423, C8 1.364, H15 1.078

Double bond: C11=O20
Triple bond: C4#N10
Aromatic bonds: C2:C17, C2:C21, C8:S18, C8:C21, C17:S18

SMILES: N#CC[C@H]1C(=O)OC[C@@H]1c1cccs1

Atoms in the order of the SMILES: N10, C4, C9, C5, C11, O20, O16, C19, C14, C17, C2, C21, C8, S18

---

| atom | x (Å) | y (Å) | z (Å) |
| --- | --- | --- | --- |
| H1 | -0.508 | 0.370 | 0.047 |
| H2 | -1.340 | -2.468 | 1.025 |
| C3 | -1.111 | -3.145 | 0.196 |
| C4 | 1.336 | 1.251 | -0.400 |
| H5 | -0.508 | -1.972 | -3.007 |
| H6 | -0.070 | -2.998 | -0.100 |
| C7 | 0.314 | -0.480 | -1.799 |
| H8 | 2.073 | 3.283 | 3.643 |
| H9 | -1.250 | -4.171 | 0.524 |
| H10 | 1.183 | -0.412 | -2.445 |
| O11 | -1.996 | -2.934 | -0.884 |
| H12 | -2.054 | -0.896 | -0.557 |
| H13 | 2.174 | 1.293 | -1.086 |
| C14 | -0.650 | -1.358 | -2.126 |
| C15 | 1.379 | 2.114 | 0.728 |
| H16 | 1.971 | 4.685 | 2.579 |
| H17 | -2.772 | -1.502 | -2.051 |
| C18 | 1.438 | 2.855 | 1.683 |
| H19 | 0.499 | 3.952 | 3.215 |
| C20 | 0.321 | 0.399 | -0.647 |
| C21 | 1.498 | 3.740 | 2.840 |
| C22 | -1.923 | -1.607 | -1.377 |

Bonds of each atom but hydrogen, with their lengths:
C3: H2 1.095, H6 1.092, H9 1.086, O11 1.412
C4: H13 1.084, C15 1.421, C20 1.348
C7: H10 1.085, C14 1.344, C20 1.449
O11: C3 1.412, C22 1.418
C14: H5 1.083, C7 1.344, C22 1.498
C15: C4 1.421, C18 1.210
C18: C15 1.210, C21 1.458
C20: H1 1.082, C4 1.348, C7 1.449
C21: H8 1.088, H16 1.089, C18 1.458, H19 1.088
C22: O11 1.418, H12 1.093, C14 1.498, H17 1.089

Double bonds: C4=C20, C7=C14
Triple bond: C15#C18

SMILES: CC#C/C=C/C=C\COC

Atoms in the order of the SMILES: C21, C18, C15, C4, C20, C7, C14, C22, O11, C3